# Acidities, computed (gas phase, 298.15 K, from a machine-learned potential, ±0.02 eV)

## CCOC(=O)NCOC(C)=O

ion formed	atom	deprotonation enthalpy (eV)
CCOC(=O)[N-]COC(C)=O	N	15.405
[CH2-]C(=O)OCNC(=O)OCC	C	15.747

## O=CCNc1cccc(Cc2ccccc2)c1

ion formed	atom	deprotonation enthalpy (eV)
O=C[CH-]Nc1cccc(Cc2ccccc2)c1	C	15.246
O=CC[N-]c1cccc(Cc2ccccc2)c1	N	15.358

## CSc1cccc(C(=O)OCC=O)c1

ion formed	atom	deprotonation enthalpy (eV)
CSc1cccc(C(=O)O[CH-]C=O)c1	C	15.206

## NC(=O)COC(=O)NCF

ion formed	atom	deprotonation enthalpy (eV)
NC(=O)COC(=O)[N-]CF	N	14.841
[NH-]C(=O)COC(=O)NCF	N	14.864
NC(=O)[CH-]OC(=O)NCF	C	16.037